## Conformers of C#C[C@H](CCc1cccnc1)[C@@]1(OC)CCCC[C@H](NC(C)=O)C1, calculated (isolated molecules, atoms numbered as in the SMILES, hydrogens last, ±0.1 kcal/mol)

conformer: shape, relative energy (kcal/mol)
1: C2-C3-C4-C5 69°; C3-C4-C5-C6 65°; C4-C5-C6-C7 -97°; C2-C3-C12-O13 176°; C3-C12-O13-C14 61°; hydrogen bond N20-H···O13 2.22 Å, 0.00
2: C2-C3-C4-C5 67°; C3-C4-C5-C6 -178°; C4-C5-C6-C7 -86°; C2-C3-C12-O13 -179°; C3-C12-O13-C14 57°, 2.96
3: C2-C3-C4-C5 66°; C3-C4-C5-C6 -177°; C4-C5-C6-C7 -92°; C2-C3-C12-O13 89°; C3-C12-O13-C14 -64°; hydrogen bond N20-H···O13 2.17 Å, 4.61
4: C2-C3-C4-C5 77°; C3-C4-C5-C6 -62°; C4-C5-C6-C7 114°; C2-C3-C12-O13 -169°; C3-C12-O13-C14 178°, 5.52